Calculated enthalpies of isomers (gas phase, 298.15 K, ±0.3 kcal/mol)

C10H7F6N

isomer	enthalpy above the lowest of these (kcal/mol)
FC(F)(F)/C=N/Cc1ccc(C(F)(F)F)cc1	0.0
FC(F)(F)/C=N\Cc1ccc(C(F)(F)F)cc1	3.0

C13H19F2N5O2

isomer	enthalpy above the lowest of these (kcal/mol)
CO[C@H]1N[C@H](C(=O)C(F)(F)c2nnn[nH]2)C[C@H]2CCCC[C@H]21	5.0
CO[C@H]1N[C@H](C(=O)C(F)(F)c2nnn[nH]2)C[C@@H]2CCCC[C@@H]21	6.6
CO[C@H]1N[C@H](C(=O)C(F)(F)c2nnn[nH]2)C[C@H]2CCCC[C@@H]21	5.6
CO[C@H]1N[C@H](C(=O)C(F)(F)c2nnn[nH]2)C[C@@H]2CCCC[C@H]21	0.0

C9H18N2

isomer	enthalpy above the lowest of these (kcal/mol)
CN[C@H]1CC[C@@H]2NCCC[C@H]12	0.0
C1CNCC[C@H]2NCC[C@@H]2C1	6.9
C1C[C@H]2CCNC[C@@H]2CCN1	2.8

C6H12ClN5O4

isomer	enthalpy above the lowest of these (kcal/mol)
CN[C@H](OC)O[C@@H](Cl)Nc1nonc1NO	1.3
CN[C@H](OC)O[C@H](Cl)Nc1nonc1NO	0.0